Geometry (computed, isolated molecules, Å, at the energy minimum)

CC(C)(C)[C@H]1SCCCC[C@H]2CCOC[C@@H]21, C14H26OS:

42
C14H26OS
H -0.7519 -0.8767 0.3039
H -0.5711 1.9734 -1.7851
H -0.0139 1.3632 -3.3177
C -2.4743 -0.3825 -1.5549
C 3.1635 -0.2537 -1.8220
H -3.6207 1.2070 -0.6545
H 0.5024 0.6922 4.0726
C -1.7589 0.3830 -2.6618
H 1.4308 1.1664 2.6516
H -1.5952 -0.3236 -3.4804
C -0.1745 -0.2666 2.2598
C 2.1849 -0.2796 0.2803
H 0.4209 -0.8604 -1.7731
H 2.0532 -1.3665 0.1893
H -2.4349 1.1473 -3.0559
H -1.8549 -1.2200 -1.2300
C -2.9172 0.4307 -0.3480
H 1.8414 0.1532 -3.4588
C -0.3320 0.0354 0.7330
H 0.4652 -1.8623 3.5554
H 1.7033 -1.4385 2.3974
H 4.0894 0.0173 -2.3256
C 0.4312 0.9189 3.0079
H 1.0793 1.5128 0.0144
H 3.0363 -1.3430 -1.8939
H 2.1773 1.5334 -2.4184
S -1.6020 1.3427 0.4989
H -0.1973 1.8031 2.8952
C 0.6682 0.2041 -1.6548
H -3.3722 -0.8379 -1.9822
C 1.9757 0.4586 -2.4182
H -3.4293 -0.2118 0.3703
O 3.3148 0.1152 -0.4686
C 0.8968 0.4422 -0.1326
H -1.4607 -0.8364 3.8942
H -2.0359 -1.3923 2.3239
C -1.5644 -0.5560 2.8457
H 2.4399 -0.0465 1.3070
H -2.2225 0.3059 2.7824
C 0.6331 -1.5491 2.5244
H 0.2932 -2.3605 1.8773
C -0.4170 1.0580 -2.3483

Rotational constants (GHz): 0.549, 0.469, 0.293

CC(C)(C)[C@H]1SCCCC[C@@H]2CCOC[C@H]21, C14H26OS:

42
C14H26OS
C 1.2336 3.2214 0.7738
H 2.9419 -2.1912 1.6319
H 1.7624 -0.2648 2.6745
H 3.7223 -0.6564 1.3358
H -3.5842 -2.1703 -1.2693
H -3.5766 0.0088 -2.3208
C -0.7152 -0.4816 -0.3316
H 1.4174 4.1437 1.3212
H -2.4253 -2.6020 -0.0100
H 1.8336 3.2387 -0.1462
H -0.8717 0.8333 1.3468
C 1.5900 -0.5325 1.6293
C -2.5474 -2.0591 -0.9494
C -0.2727 0.7861 0.4299
C 1.5836 1.9983 1.5950
O -0.1414 3.2258 0.4423
H 3.1079 -0.6191 -0.9641
H -2.8968 -0.5135 1.2946
H 1.0438 2.0369 2.5451
H 1.7747 0.7357 -0.0963
C 1.2079 0.7263 0.8391
C -2.2079 -0.5769 -0.7682
C -3.1092 -0.0277 0.3406
H -0.5848 -1.3146 0.3603
H -3.0006 1.0470 0.4758
S 0.3868 -0.9009 -1.7325
H 3.6553 -2.2329 -0.6045
H -2.3117 1.2009 -2.0578
C -0.5030 2.0923 -0.3268
H 2.6534 1.9954 1.8215
H 1.8142 -2.7242 -1.8641
C 2.8329 -1.2448 1.0963
H -4.1518 -0.2276 0.0906
C 2.8479 -1.5225 -0.4110
C -2.5180 0.1340 -2.0882
H 1.0193 -2.7244 -0.3040
H -1.9051 -2.5169 -1.7008
H -1.5517 2.2400 -0.5629
H 0.0672 2.0757 -1.2659
C 1.5600 -2.0936 -1.0125
H 0.7632 -1.2423 1.6489
H -1.9445 -0.3003 -2.9065

Rotational constants (GHz): 0.552, 0.456, 0.307

N[C@H](C(=O)NC(F)F)c1sc(Br)c(CO)c1Cl, C8H8BrClF2N2O2S:

25
C8H8BrClF2N2O2S
H 0.7367 1.6956 3.9982
C -0.1413 1.7720 2.0628
H -0.3607 -1.8824 0.1288
H 0.2164 3.3057 3.4880
F 0.7633 -1.7361 -4.8604
N 0.2355 -1.9656 -2.6666
O -1.4279 -0.5060 -2.1325
S -0.6242 1.6660 -0.4825
C -0.1804 -2.1764 -3.9923
H 1.0901 -2.3797 -2.3218
C 0.1601 -1.0894 -0.4160
H 1.8712 -1.7341 0.4791
F -0.3141 -3.5020 -4.2310
Cl 0.5550 -0.8177 2.7101
C -0.4326 -1.1300 -1.8256
C -0.0437 2.2457 3.4780
C 0.0665 0.4305 1.6254
H -1.1184 -1.6660 -4.1814
N 1.5745 -1.4621 -0.4487
C -0.5027 2.5351 0.9881
H -1.9453 2.4943 3.7857
H 2.1351 -0.6592 -0.7094
Br -0.9466 4.3511 1.0235
O -1.2367 2.0042 4.2093
C -0.1300 0.2065 0.2913

Rotational constants (GHz): 0.496, 0.143, 0.116